## Conformers (computed, isolated molecules, atoms numbered as in the SMILES, hydrogens last, from a machine-learned potential, ±0.004 eV)

### CC[C@@H]1[C@H](CCO)CN[C@@H]1Cl

| conformer | shape | ΔE (eV) |
| --- | --- | --- |
| 1 | C1-C2-C3-C4 -179°; C3-C4-C5-C6 176°; C4-C5-C6-O7 179°; C5-C6-O7-H23 59° | 0.000 |
| 2 | C1-C2-C3-C4 -73°; C3-C4-C5-C6 177°; C4-C5-C6-O7 -66°; C5-C6-O7-H23 71° | 0.029 |
| 3 | C1-C2-C3-C4 -74°; C3-C4-C5-C6 168°; C4-C5-C6-O7 61°; C5-C6-O7-H23 66° | 0.036 |
| 4 | C1-C2-C3-C4 -166°; C3-C4-C5-C6 -61°; C4-C5-C6-O7 -64°; C5-C6-O7-H23 74°; hydrogen bond O7-H···N9 2.01 Å | 0.100 |
| 5 | C1-C2-C3-C4 179°; C3-C4-C5-C6 100°; C4-C5-C6-O7 -63°; C5-C6-O7-H23 -64° | 0.115 |

### CC[C@@H]1[C@@H](CO)[C@H](N)N[C@]1(Cl)[N+](=O)[O-]

| conformer | shape | ΔE (eV) |
| --- | --- | --- |
| 1 | C1-C2-C3-C4 -173°; C3-C4-C5-O6 -176°; C4-C5-O6-H24 -28°; C4-C7-N8-H26 -66°; N9-C10-N12-O13 -23°; hydrogen bond O6-H···N8 2.20 Å | 0.000 |
| 2 | C1-C2-C3-C4 -172°; C3-C4-C5-O6 55°; C4-C5-O6-H24 174°; C4-C7-N8-H26 -69°; N9-C10-N12-O13 -27° | 0.011 |
| 3 | C1-C2-C3-C4 -171°; C3-C4-C5-O6 53°; C4-C5-O6-H24 173°; C4-C7-N8-H26 172°; N9-C10-N12-O13 143° | 0.029 |
| 4 | C1-C2-C3-C4 -77°; C3-C4-C5-O6 49°; C4-C5-O6-H24 171°; C4-C7-N8-H26 171°; N9-C10-N12-O13 144° | 0.066 |
| 5 | C1-C2-C3-C4 -64°; C3-C4-C5-O6 57°; C4-C5-O6-H24 178°; C4-C7-N8-H26 169°; N9-C10-N12-O13 9° | 0.091 |